Bond dissociation enthalpy by substituent (computed, isolated molecules, 298.15 K, machine-learned potential, ±0.02 eV)

| substituent | molecule | product | bond dissociation enthalpy (eV) |
| --- | --- | --- | --- |
| methylsulfonyl | CS(=O)(=O)CN(C=O)CO | [CH2]S(C)(=O)=O + O=C[N]CO | 4.320 |
| difluoromethyl | O=CN(CO)CC(F)F | O=C[N]CO + [CH2]C(F)F | 4.138 |
| H | CN(C=O)CO | [CH3] + O=C[N]CO | 4.042 |
| trifluoromethyl | O=CN(CO)CC(F)(F)F | O=C[N]CO + [CH2]C(F)(F)F | 4.080 |
| propargyl | C#CCCN(C=O)CO | C#CC[CH2] + O=C[N]CO | 4.151 |
| 2-oxopropyl | CC(=O)CCN(C=O)CO | [CH2]CC(C)=O + O=C[N]CO | 4.222 |
| bromo | O=CN(CO)CBr | O=C[N]CO + [CH2]Br | 4.066 |
| isopropyl | CC(C)CN(C=O)CO | [CH2]C(C)C + O=C[N]CO | 4.156 |
| methoxymethyl | COCCN(C=O)CO | [CH2]COC + O=C[N]CO | 4.264 |
| fluoro | O=CN(CO)CF | O=C[N]CO + [CH2]F | 4.308 |
| benzyl | O=CN(CO)CCc1ccccc1 | O=C[N]CO + [CH2]Cc1ccccc1 | 4.198 |
| 2-furyl | O=CN(CO)Cc1ccco1 | O=C[N]CO + [CH2]c1ccco1 | 3.411 |

| substituent | molecule | product | bond dissociation enthalpy (eV) |
| --- | --- | --- | --- |
| 2-hydroxyethyl | O=CN(CS)CCCO | O=[C]N(CS)CCCO + [H] | 4.153 |
| bromo | O=CN(CS)CBr | O=[C]N(CS)CBr + [H] | 4.128 |
| 2-furyl | O=CN(CS)Cc1ccco1 | O=[C]N(CS)Cc1ccco1 + [H] | 4.117 |
| propynyl | CC#CCN(C=O)CS | CC#CCN([C]=O)CS + [H] | 4.113 |
| H | CN(C=O)CS | CN([C]=O)CS + [H] | 4.122 |
| 4-methylphenyl | Cc1ccc(CN(C=O)CS)cc1 | Cc1ccc(CN([C]=O)CS)cc1 + [H] | 4.109 |
| acetoxy | CC(=O)OCN(C=O)CS | CC(=O)OCN([C]=O)CS + [H] | 4.156 |

| substituent | molecule | product | bond dissociation enthalpy (eV) |
| --- | --- | --- | --- |
| acetyl | CC(=O)c1ccc2c(Cl)c[nH]c2c1 | CC(=O)c1ccc2c(c1)[N]C=C2Cl + [H] | 3.898 |
| mercapto | Sc1ccc2c(Cl)c[nH]c2c1 | Sc1ccc2c(c1)[N]C=C2Cl + [H] | 3.788 |
| formyl | O=Cc1ccc2c(Cl)c[nH]c2c1 | O=Cc1ccc2c(c1)[N]C=C2Cl + [H] | 3.910 |
| nitro | O=[N+]([O-])c1ccc2c(Cl)c[nH]c2c1 | O=[N+]([O-])c1ccc2c(c1)[N]C=C2Cl + [H] | 3.942 |
| hydroxy | Oc1ccc2c(Cl)c[nH]c2c1 | Oc1ccc2c(c1)[N]C=C2Cl + [H] | 3.765 |
| cyclopropyl | Clc1c[nH]c2cc(C3CC3)ccc12 | ClC1=C[N]c2cc(C3CC3)ccc21 + [H] | 3.789 |
| fluoro | Fc1ccc2c(Cl)c[nH]c2c1 | Fc1ccc2c(c1)[N]C=C2Cl + [H] | 3.833 |
| bromo | Clc1c[nH]c2cc(Br)ccc12 | ClC1=C[N]c2cc(Br)ccc21 + [H] | 3.854 |
| phenyl | Clc1c[nH]c2cc(-c3ccccc3)ccc12 | ClC1=C[N]c2cc(-c3ccccc3)ccc21 + [H] | 3.816 |
| chloro | Clc1ccc2c(Cl)c[nH]c2c1 | ClC1=C[N]c2cc(Cl)ccc21 + [H] | 3.848 |
| H | Clc1c[nH]c2ccccc12 | ClC1=C[N]c2ccccc21 + [H] | 3.847 |
| dimethylamino | CN(C)c1ccc2c(Cl)c[nH]c2c1 | CN(C)c1ccc2c(c1)[N]C=C2Cl + [H] | 3.639 |